Computed bond strengths (gas phase, 298.15 K, ±0.5 kcal/mol)

**NC(=O)c1cc(C2CC2)n[nH]1**

bond: radicals formed | bond dissociation enthalpy (kcal/mol)
C-N: [NH2] + O=[C]c1cc(C2CC2)n[nH]1 | 100.8
C-C: N[C]=O + [c]1cc(C2CC2)n[nH]1 | 109.7
C-C: NC(=O)c1c[c]n[nH]1 + [CH]1CC1 | 119.2
N-H: [NH]C(=O)c1cc(C2CC2)n[nH]1 + [H] | 112.4
C-H: NC(=O)c1[c]c(C2CC2)n[nH]1 + [H] | 119.9
C-H: NC(=O)c1cc([C]2CC2)n[nH]1 + [H] | 101.4
C-H: NC(=O)c1cc(C2[CH]C2)n[nH]1 + [H] | 108.7
N-H: NC(=O)C1=CC(C2CC2)=N[N]1 + [H] | 101.9

**NC(=O)c1cc(CO)[nH]n1**

C-N: [NH2] + O=[C]c1cc(CO)[nH]n1 | 102.3
C-C: N[C]=O + OCc1c[c]n[nH]1 | 108.7
C-C: NC(=O)c1c[c][nH]n1 + [CH2]O | 107.7
C-O: [CH2]c1cc(C(N)=O)n[nH]1 + [OH] | 81.8
N-H: [NH]C(=O)c1cc(CO)[nH]n1 + [H] | 115.3
C-H: NC(=O)c1[c]c(CO)[nH]n1 + [H] | 122.3
C-H: NC(=O)c1cc([CH]O)[nH]n1 + [H] | 84.5
O-H: NC(=O)c1cc(C[O])[nH]n1 + [H] | 105.5
N-H: NC(=O)C1=N[N]C(CO)=C1 + [H] | 107.2